Bond dissociation enthalpies (calculated, isolated molecules, 298.15 K, ±0.5 kcal/mol)

**CC(=O)OC(C)S**

bond	radicals formed	bond dissociation enthalpy (kcal/mol)
C-H	[CH2]C(S)OC(C)=O + hydrogen atom, [H]	102.5
C-H	[CH2]C(=O)OC(C)S + hydrogen atom, [H]	98.5
C-O	acetyl radical, C[C]=O + CC([O])S	98.0
C-H	C[C](S)OC(C)=O + hydrogen atom, [H]	96.2
C-C	methyl radical, [CH3] + CC(S)O[C]=O	94.8
C-C	CC(=O)O[CH]S + methyl radical, [CH3]	88.8
S-H	CC(=O)OC(C)[S] + hydrogen atom, [H]	88.5
C-O	CC([O])=O + C[CH]S	84.9
C-S	C[CH]OC(C)=O + sulfanyl radical, [SH]	74.2

**C1Oc2snnc2CS1**

bond	radicals formed	bond dissociation enthalpy (kcal/mol)
C-H	[CH]1Oc2snnc2CS1 + hydrogen atom, [H]	93.1
C-H	[CH]1SCOc2snnc21 + hydrogen atom, [H]	85.3

**O=C1OCC1C1CC1**

bond	radicals formed	bond dissociation enthalpy (kcal/mol)
C-H	O=C1OCC1C1[CH]C1 + hydrogen atom, [H]	109.1
C-H	O=C1OCC1[C]1CC1 + hydrogen atom, [H]	105.8
C-H	O=C1O[CH]C1C1CC1 + hydrogen atom, [H]	102.0
C-C	O=C1[CH]CO1 + [CH]1CC1	99.3
C-H	O=C1OC[C]1C1CC1 + hydrogen atom, [H]	93.2

**C=CCC=NCSC**

bond	radicals formed	bond dissociation enthalpy (kcal/mol)
C-H	[CH]=CCC=NCSC + hydrogen atom, [H]	111.3
C-H	C=[C]CC=NCSC + hydrogen atom, [H]	108.1
C-H	C=CC[C]=NCSC + hydrogen atom, [H]	97.9
C-H	[CH2]SCN=CCC=C + hydrogen atom, [H]	94.6
C-C	vinyl radical, [CH]=C + [CH2]C=NCSC	88.8
C-H	C=CCC=N[CH]SC + hydrogen atom, [H]	82.6
C-H	C=C[CH]C=NCSC + hydrogen atom, [H]	79.0
C-C	allyl radical, [CH2]C=C + [CH]=NCSC	76.1
C-S	C=CCC=NC[S] + methyl radical, [CH3]	74.4
C-N	C=CCC=[N] + [CH2]SC	67.5
C-S	[CH2]N=CCC=C + C[S]	61.4

**OCC=C=CCCO**

bond	radicals formed	bond dissociation enthalpy (kcal/mol)
O-H	[O]CC=C=CCCO + hydrogen atom, [H]	105.7
O-H	[O]CCC=C=CCO + hydrogen atom, [H]	105.3
C-O	[CH2]CC=C=CCO + hydroxyl radical, [OH]	96.6
C-H	O[CH]CC=C=CCO + hydrogen atom, [H]	94.5
C-H	OC[C]=C=CCCO + hydrogen atom, [H]	91.3
C-H	OCC=C=[C]CCO + hydrogen atom, [H]	88.4
C-H	OC[CH]C=C=CCO + hydrogen atom, [H]	87.1
C-O	hydroxyl radical, [OH] + [CH2]C=C=CCCO	82.4
C-C	[CH]=C=CCO + [CH2]CO	82.1
C-H	O[CH]C=C=CCCO + hydrogen atom, [H]	80.1
C-C	[CH2]O + [CH]=C=CCCO	77.2
C-C	[CH2]C=C=CCO + [CH2]O	76.3

**O=S(=O)(O)CC(F)F**

bond	radicals formed	bond dissociation enthalpy (kcal/mol)
C-F	O=S(=O)(O)C[CH]F + fluorine atom, [F]	118.8
O-H	[O]S(=O)(=O)CC(F)F + hydrogen atom, [H]	110.4
C-H	O=S(=O)(O)[CH]C(F)F + hydrogen atom, [H]	104.6
C-H	O=S(=O)(O)C[C](F)F + hydrogen atom, [H]	102.5
C-C	[CH2]S(=O)(=O)O + F[CH]F	95.3
O-S	O=[S](=O)CC(F)F + hydroxyl radical, [OH]	91.2
C-S	O=[S](=O)O + [CH2]C(F)F	77.4

**CP(C)C(=O)C1CO1**

bond	radicals formed	bond dissociation enthalpy (kcal/mol)
C-H	CP(C)C(=O)C1[CH]O1 + hydrogen atom, [H]	105.3
C-H	CP(C)C(=O)[C]1CO1 + hydrogen atom, [H]	98.3
C-H	[CH2]P(C)C(=O)C1CO1 + hydrogen atom, [H]	97.2
C-C	CP(C)[C]=O + [CH]1CO1	82.7
C-P	methyl radical, [CH3] + C[P]C(=O)C1CO1	75.4
C-P	C[P]C + O=[C]C1CO1	67.0